Distorted molecules: calculated positions (Å) and forces (eV/Å, ±0.009); atoms in the order of the SMILES, hydrogens last

**C#CCN(C)C(C)=O**

Energy above the relaxed shape: 0.918 eV

17
positions, forces
C 2.416 1.815 0.940 3.423 1.174 0.116
C 1.247 1.639 0.947 -2.603 -0.457 0.343
C -0.168 1.216 0.981 -0.215 4.730 0.522
N -0.379 0.106 0.287 -1.439 -7.395 -3.847
C 0.198 -1.199 0.817 0.159 1.610 -4.107
C -0.963 0.090 -1.018 1.652 1.221 1.860
C -1.011 -1.169 -1.789 0.337 -1.099 -0.453
O -1.289 1.135 -1.522 -0.639 0.802 -0.309
H 3.442 2.179 0.979 -0.866 -0.530 -0.129
H -0.528 1.104 1.982 0.048 0.099 0.945
H -0.838 1.990 0.496 0.944 -0.416 0.590
H -0.272 -2.082 0.350 0.439 0.694 0.278
H 1.276 -1.137 0.675 0.128 -0.469 -0.394
H 0.079 -1.199 1.805 -0.900 -0.166 4.069
H -1.647 -1.922 -1.331 0.120 -0.142 0.070
H -0.007 -1.577 -1.973 -0.223 -0.010 0.492
H -1.384 -0.972 -2.782 -0.367 0.355 -0.045

**O=[N+]([O-])[C@@H](Cl)CF**

Energy above the relaxed shape: 3.166 eV

10
positions, forces
O -1.839 1.018 0.880 2.953 1.029 -1.080
N -0.904 0.177 0.704 -14.236 -5.015 5.857
O -1.366 -1.038 1.021 3.670 2.225 -1.465
C 0.278 0.443 0.282 7.206 2.043 -1.798
Cl 1.542 0.221 1.523 -0.203 -0.149 -0.138
C 0.587 -0.344 -0.903 -3.712 -4.213 2.949
F -0.420 -0.388 -1.752 -1.039 1.031 -2.029
H 0.310 1.461 0.032 -0.045 1.493 -0.123
H 1.499 -0.424 -1.160 6.721 2.329 -3.546
H 0.751 -1.388 -0.624 -1.316 -0.773 1.374